Effects of one substituent (calculated, gas phase, 298.15 K, from a machine-learned potential, ±2 kJ/mol):

Bond dissociation enthalpy

{"substituent": "H", "molecule": "O=CC[SiH3]", "product": "[CH2]C=O + [SiH3]", "bond_dissociation_enthalpy_kj_per_mol": 337}
{"substituent": "4-methoxyphenyl", "molecule": "COc1ccc([SiH2]CC=O)cc1", "product": "COc1ccc([SiH2])cc1 + [CH2]C=O", "bond_dissociation_enthalpy_kj_per_mol": 340}
{"substituent": "propynyl", "molecule": "CC#C[SiH2]CC=O", "product": "CC#C[SiH2] + [CH2]C=O", "bond_dissociation_enthalpy_kj_per_mol": 341}
{"substituent": "aminomethyl", "molecule": "NC[SiH2]CC=O", "product": "NC[SiH2] + [CH2]C=O", "bond_dissociation_enthalpy_kj_per_mol": 352}
{"substituent": "allyl", "molecule": "C=CC[SiH2]CC=O", "product": "C=CC[SiH2] + [CH2]C=O", "bond_dissociation_enthalpy_kj_per_mol": 353}
{"substituent": "hydroxy", "molecule": "O=CC[SiH2]O", "product": "[CH2]C=O + O[SiH2]", "bond_dissociation_enthalpy_kj_per_mol": 360}

{"substituent": "vinyl", "molecule": "C=CC1CCN(C(=O)OC)C(=O)C1", "product": "C=C[C]1CCN(C(=O)OC)C(=O)C1 + [H]", "bond_dissociation_enthalpy_kj_per_mol": 349}
{"substituent": "phenyl", "molecule": "COC(=O)N1CCC(c2ccccc2)CC1=O", "product": "COC(=O)N1CC[C](c2ccccc2)CC1=O + [H]", "bond_dissociation_enthalpy_kj_per_mol": 359}
{"substituent": "formyl", "molecule": "COC(=O)N1CCC(C=O)CC1=O", "product": "COC(=O)N1CC[C](C=O)CC1=O + [H]", "bond_dissociation_enthalpy_kj_per_mol": 360}
{"substituent": "ethynyl", "molecule": "C#CC1CCN(C(=O)OC)C(=O)C1", "product": "C#C[C]1CCN(C(=O)OC)C(=O)C1 + [H]", "bond_dissociation_enthalpy_kj_per_mol": 361}
{"substituent": "cyano", "molecule": "COC(=O)N1CCC(C#N)CC1=O", "product": "COC(=O)N1CC[C](C#N)CC1=O + [H]", "bond_dissociation_enthalpy_kj_per_mol": 373}
{"substituent": "acetyl", "molecule": "COC(=O)N1CCC(C(C)=O)CC1=O", "product": "COC(=O)N1CC[C](C(C)=O)CC1=O + [H]", "bond_dissociation_enthalpy_kj_per_mol": 373}
{"substituent": "methoxycarbonyl", "molecule": "COC(=O)C1CCN(C(=O)OC)C(=O)C1", "product": "COC(=O)[C]1CCN(C(=O)OC)C(=O)C1 + [H]", "bond_dissociation_enthalpy_kj_per_mol": 376}
{"substituent": "dimethylamino", "molecule": "COC(=O)N1CCC(N(C)C)CC1=O", "product": "COC(=O)N1CC[C](N(C)C)CC1=O + [H]", "bond_dissociation_enthalpy_kj_per_mol": 380}
{"substituent": "carboxy", "molecule": "COC(=O)N1CCC(C(=O)O)CC1=O", "product": "COC(=O)N1CC[C](C(=O)O)CC1=O + [H]", "bond_dissociation_enthalpy_kj_per_mol": 381}
{"substituent": "carbamoyl", "molecule": "COC(=O)N1CCC(C(N)=O)CC1=O", "product": "COC(=O)N1CC[C](C(N)=O)CC1=O + [H]", "bond_dissociation_enthalpy_kj_per_mol": 381}
{"substituent": "amino", "molecule": "COC(=O)N1CCC(N)CC1=O", "product": "COC(=O)N1CC[C](N)CC1=O + [H]", "bond_dissociation_enthalpy_kj_per_mol": 382}
{"substituent": "methylthio", "molecule": "COC(=O)N1CCC(SC)CC1=O", "product": "COC(=O)N1CC[C](SC)CC1=O + [H]", "bond_dissociation_enthalpy_kj_per_mol": 383}
{"substituent": "nitro", "molecule": "COC(=O)N1CCC([N+](=O)[O-])CC1=O", "product": "COC(=O)N1CC[C]([N+](=O)[O-])CC1=O + [H]", "bond_dissociation_enthalpy_kj_per_mol": 387}
{"substituent": "mercapto", "molecule": "COC(=O)N1CCC(S)CC1=O", "product": "COC(=O)N1CC[C](S)CC1=O + [H]", "bond_dissociation_enthalpy_kj_per_mol": 388}
{"substituent": "acetamido", "molecule": "COC(=O)N1CCC(NC(C)=O)CC1=O", "product": "COC(=O)N1CC[C](NC(C)=O)CC1=O + [H]", "bond_dissociation_enthalpy_kj_per_mol": 391}
{"substituent": "hydroxy", "molecule": "COC(=O)N1CCC(O)CC1=O", "product": "COC(=O)N1CC[C](O)CC1=O + [H]", "bond_dissociation_enthalpy_kj_per_mol": 397}
{"substituent": "cyclopropyl", "molecule": "COC(=O)N1CCC(C2CC2)CC1=O", "product": "COC(=O)N1CC[C](C2CC2)CC1=O + [H]", "bond_dissociation_enthalpy_kj_per_mol": 399}
{"substituent": "tert-butyl", "molecule": "COC(=O)N1CCC(C(C)(C)C)CC1=O", "product": "COC(=O)N1CC[C](C(C)(C)C)CC1=O + [H]", "bond_dissociation_enthalpy_kj_per_mol": 399}
{"substituent": "methoxy", "molecule": "COC(=O)N1CCC(OC)CC1=O", "product": "CO[C]1CCN(C(=O)OC)C(=O)C1 + [H]", "bond_dissociation_enthalpy_kj_per_mol": 400}
{"substituent": "isopropyl", "molecule": "COC(=O)N1CCC(C(C)C)CC1=O", "product": "COC(=O)N1CC[C](C(C)C)CC1=O + [H]", "bond_dissociation_enthalpy_kj_per_mol": 401}
{"substituent": "methylsulfonyl", "molecule": "COC(=O)N1CCC(S(C)(=O)=O)CC1=O", "product": "COC(=O)N1CC[C](S(C)(=O)=O)CC1=O + [H]", "bond_dissociation_enthalpy_kj_per_mol": 403}
{"substituent": "ethyl", "molecule": "CCC1CCN(C(=O)OC)C(=O)C1", "product": "CC[C]1CCN(C(=O)OC)C(=O)C1 + [H]", "bond_dissociation_enthalpy_kj_per_mol": 403}
{"substituent": "methyl", "molecule": "COC(=O)N1CCC(C)CC1=O", "product": "COC(=O)N1CC[C](C)CC1=O + [H]", "bond_dissociation_enthalpy_kj_per_mol": 404}
{"substituent": "benzyl", "molecule": "COC(=O)N1CCC(Cc2ccccc2)CC1=O", "product": "COC(=O)N1CC[C](Cc2ccccc2)CC1=O + [H]", "bond_dissociation_enthalpy_kj_per_mol": 404}
{"substituent": "chloro", "molecule": "COC(=O)N1CCC(Cl)CC1=O", "product": "COC(=O)N1CC[C](Cl)CC1=O + [H]", "bond_dissociation_enthalpy_kj_per_mol": 404}
{"substituent": "aminomethyl", "molecule": "COC(=O)N1CCC(CN)CC1=O", "product": "COC(=O)N1CC[C](CN)CC1=O + [H]", "bond_dissociation_enthalpy_kj_per_mol": 406}
{"substituent": "hydroxymethyl", "molecule": "COC(=O)N1CCC(CO)CC1=O", "product": "COC(=O)N1CC[C](CO)CC1=O + [H]", "bond_dissociation_enthalpy_kj_per_mol": 408}
{"substituent": "bromo", "molecule": "COC(=O)N1CCC(Br)CC1=O", "product": "COC(=O)N1CC[C](Br)CC1=O + [H]", "bond_dissociation_enthalpy_kj_per_mol": 408}
{"substituent": "H", "molecule": "COC(=O)N1CCCCC1=O", "product": "COC(=O)N1CC[CH]CC1=O + [H]", "bond_dissociation_enthalpy_kj_per_mol": 409}
{"substituent": "trifluoromethyl", "molecule": "COC(=O)N1CCC(C(F)(F)F)CC1=O", "product": "COC(=O)N1CC[C](C(F)(F)F)CC1=O + [H]", "bond_dissociation_enthalpy_kj_per_mol": 412}
{"substituent": "acetoxy", "molecule": "COC(=O)N1CCC(OC(C)=O)CC1=O", "product": "COC(=O)N1CC[C](OC(C)=O)CC1=O + [H]", "bond_dissociation_enthalpy_kj_per_mol": 414}
{"substituent": "fluoro", "molecule": "COC(=O)N1CCC(F)CC1=O", "product": "COC(=O)N1CC[C](F)CC1=O + [H]", "bond_dissociation_enthalpy_kj_per_mol": 416}

Proton affinity

{"substituent": "cyano", "molecule": "CSc1cccc(C#N)n1", "product": "CSc1cccc(C#N)[nH+]1", "proton_affinity_kj_per_mol": 884}
{"substituent": "nitro", "molecule": "CSc1cccc([N+](=O)[O-])n1", "product": "CSc1cccc([N+](=O)[O-])[nH+]1", "proton_affinity_kj_per_mol": 887}
{"substituent": "fluoro", "molecule": "CSc1cccc(F)n1", "product": "CSc1cccc(F)[nH+]1", "proton_affinity_kj_per_mol": 894}
{"substituent": "trifluoromethyl", "molecule": "CSc1cccc(C(F)(F)F)n1", "product": "CSc1cccc(C(F)(F)F)[nH+]1", "proton_affinity_kj_per_mol": 895}
{"substituent": "methylsulfonyl", "molecule": "CSc1cccc(S(C)(=O)=O)n1", "product": "CSc1cccc(S(C)(=O)=O)[nH+]1", "proton_affinity_kj_per_mol": 908}
{"substituent": "chloro", "molecule": "CSc1cccc(Cl)n1", "product": "CSc1cccc(Cl)[nH+]1", "proton_affinity_kj_per_mol": 910}
{"substituent": "bromo", "molecule": "CSc1cccc(Br)n1", "product": "CSc1cccc(Br)[nH+]1", "proton_affinity_kj_per_mol": 913}
{"substituent": "hydroxy", "molecule": "CSc1cccc(O)n1", "product": "CSc1cccc(O)[nH+]1", "proton_affinity_kj_per_mol": 921}
{"substituent": "carboxy", "molecule": "CSc1cccc(C(=O)O)n1", "product": "CSc1cccc(C(=O)O)[nH+]1", "proton_affinity_kj_per_mol": 924}
{"substituent": "formyl", "molecule": "CSc1cccc(C=O)n1", "product": "CSc1cccc(C=O)[nH+]1", "proton_affinity_kj_per_mol": 926}
{"substituent": "mercapto", "molecule": "CSc1cccc(S)n1", "product": "CSc1cccc(S)[nH+]1", "proton_affinity_kj_per_mol": 926}
{"substituent": "carbamoyl", "molecule": "CSc1cccc(C(N)=O)n1", "product": "CSc1cccc(C(N)=O)[nH+]1", "proton_affinity_kj_per_mol": 934}
{"substituent": "H", "molecule": "2-methylthiopyridine, CSc1ccccn1", "product": "CSc1cccc[nH+]1", "proton_affinity_kj_per_mol": 937}
{"substituent": "ethynyl", "molecule": "C#Cc1cccc(SC)n1", "product": "C#Cc1cccc(SC)[nH+]1", "proton_affinity_kj_per_mol": 937}
{"substituent": "methoxy", "molecule": "COc1cccc(SC)n1", "product": "COc1cccc(SC)[nH+]1", "proton_affinity_kj_per_mol": 940}
{"substituent": "methylthio", "molecule": "CSc1cccc(SC)n1", "product": "CSc1cccc(SC)[nH+]1", "proton_affinity_kj_per_mol": 942}
{"substituent": "acetyl", "molecule": "CSc1cccc(C(C)=O)n1", "product": "CSc1cccc(C(C)=O)[nH+]1", "proton_affinity_kj_per_mol": 942}
{"substituent": "acetoxy", "molecule": "CSc1cccc(OC(C)=O)n1", "product": "CSc1cccc(OC(C)=O)[nH+]1", "proton_affinity_kj_per_mol": 944}
{"substituent": "vinyl", "molecule": "C=Cc1cccc(SC)n1", "product": "C=Cc1cccc(SC)[nH+]1", "proton_affinity_kj_per_mol": 945}
{"substituent": "amino", "molecule": "CSc1cccc(N)n1", "product": "CSc1cccc(N)[nH+]1", "proton_affinity_kj_per_mol": 951}
{"substituent": "methoxycarbonyl", "molecule": "COC(=O)c1cccc(SC)n1", "product": "COC(=O)c1cccc(SC)[nH+]1", "proton_affinity_kj_per_mol": 952}
{"substituent": "cyclopropyl", "molecule": "CSc1cccc(C2CC2)n1", "product": "CSc1cccc(C2CC2)[nH+]1", "proton_affinity_kj_per_mol": 952}
{"substituent": "ethyl", "molecule": "CCc1cccc(SC)n1", "product": "CCc1cccc(SC)[nH+]1", "proton_affinity_kj_per_mol": 955}
{"substituent": "hydroxymethyl", "molecule": "CSc1cccc(CO)n1", "product": "CSc1cccc(CO)[nH+]1", "proton_affinity_kj_per_mol": 957}
{"substituent": "isopropyl", "molecule": "CSc1cccc(C(C)C)n1", "product": "CSc1cccc(C(C)C)[nH+]1", "proton_affinity_kj_per_mol": 957}
{"substituent": "phenyl", "molecule": "CSc1cccc(-c2ccccc2)n1", "product": "CSc1cccc(-c2ccccc2)[nH+]1", "proton_affinity_kj_per_mol": 959}
{"substituent": "tert-butyl", "molecule": "CSc1cccc(C(C)(C)C)n1", "product": "CSc1cccc(C(C)(C)C)[nH+]1", "proton_affinity_kj_per_mol": 960}
{"substituent": "acetamido", "molecule": "CSc1cccc(NC(C)=O)n1", "product": "CSc1cccc(NC(C)=O)[nH+]1", "proton_affinity_kj_per_mol": 964}
{"substituent": "benzyl", "molecule": "CSc1cccc(Cc2ccccc2)n1", "product": "CSc1cccc(Cc2ccccc2)[nH+]1", "proton_affinity_kj_per_mol": 972}
{"substituent": "dimethylamino", "molecule": "CSc1cccc(N(C)C)n1", "product": "CSc1cccc(N(C)C)[nH+]1", "proton_affinity_kj_per_mol": 974}
{"substituent": "aminomethyl", "molecule": "CSc1cccc(CN)n1", "product": "CSc1cccc(CN)[nH+]1", "proton_affinity_kj_per_mol": 981}